# Isomers, calculated (isolated molecules, 298.15 K)

## C10H18O2 (±0.2 kcal/mol)

isomer,relative enthalpy (kcal/mol)
CC(C)(C)[C@@H]1CCC(=O)[C@H](O)C1,0.0
CC(C)(C)[C@@H]1CCC(=O)[C@@H](O)C1,3.3

## C7H7F3N2 (±0.5 kcal/mol)

isomer,relative enthalpy (kcal/mol)
CCc1ncc(C(F)(F)F)cn1,0.0
NCc1cccnc1C(F)(F)F,5.7

## C7H10O2S (±0.2 kcal/mol)

isomer,relative enthalpy (kcal/mol)
CC(=O)CC(=O)/C=C\CS,1.9
CC(=O)CC(=O)/C=C/CS,0.0